Calculated positions (Å) and forces (kJ/mol/Å, ±0.9), a distorted molecule. Atoms in the order of the SMILES, hydrogens last

**COC(=O)CSC**

Energy above the relaxed shape: 27.3 kJ/mol

Positions:
C1 -2.592 0.706 -0.118
O2 -1.599 -0.089 -0.692
C3 -0.338 0.352 -0.513
O4 -0.053 1.377 -0.044
C5 0.667 -0.633 -1.113
S6 1.260 -1.724 0.239
C7 2.181 -0.575 1.231
H8 -2.428 0.868 0.975
H9 -3.504 0.224 -0.299
H10 -2.559 1.738 -0.556
H11 0.248 -1.246 -1.850
H12 1.522 -0.071 -1.485
H13 1.549 0.254 1.568
H14 3.003 -0.207 0.626
H15 2.558 -1.099 2.060

Forces:
C1 78.7 246.4 103.3
O2 67.7 -74.7 -1.4
C3 -41.6 -323.5 -258.4
O4 77.8 305.1 179.3
C5 59.6 110.3 200.2
S6 -58.5 -54.3 -51.0
C7 -43.2 121.4 -99.6
H8 -9.1 -39.8 -73.3
H9 -119.0 -50.8 -22.8
H10 -22.9 -90.2 19.0
H11 -61.0 -83.3 -93.8
H12 -8.6 -1.4 -10.3
H13 22.2 -16.3 -6.9
H14 14.0 22.8 14.7
H15 43.8 -71.5 101.1